Heats of reaction, computed (isolated molecules, 298.15 K, ±0.8 kcal/mol)

reaction: heat of reaction (kcal/mol), ΔG (kcal/mol), log10 K
CS(=O)(=O)CN + O=CC(CCl)C(=O)O ⇌ CS(=O)(=O)CNC(=O)C(C=O)CCl + O: -8.5, -5.5, 4.0
CS(=O)(=O)CNC(=O)C(CCl)C(O)O ⇌ CS(=O)(=O)CNC(=O)C(C=O)CCl + O: 12.6, 0.0, -0.0
C=C(C=O)C(=O)NCS(C)(=O)=O + Cl ⇌ CS(=O)(=O)CNC(=O)C(C=O)CCl: -8.9, 1.8, -1.4
CS(=O)(=O)CNC(=O)C(C=NO)CCl + O ⇌ CS(=O)(=O)CNC(=O)C(C=O)CCl + NO: 13.5, 12.1, -8.8
COC(O)C(CCl)C(=O)NCS(C)(=O)=O ⇌ CS(=O)(=O)CNC(=O)C(C=O)CCl + CO: 13.7, 0.1, -0.1
CN=CC(CCl)C(=O)NCS(C)(=O)=O + O ⇌ CS(=O)(=O)CNC(=O)C(C=O)CCl + CN: 7.1, 5.8, -4.3
CS(=O)(=O)CNC(=O)C(CO)CCl ⇌ CS(=O)(=O)CNC(=O)C(C=O)CCl + [H][H]: 20.0, 10.6, -7.8
CS(=O)(=O)CNC(=O)C(C=O)CO + Cl ⇌ CS(=O)(=O)CNC(=O)C(C=O)CCl + O: -2.8, -3.6, 2.7
C#N + CCC=NCS ⇌ N#CCC=NCS + C: -6.9, -6.4, 4.7
N#CC(Cl)C=NCS + Cl ⇌ N#CCC=NCS + ClCl: 22.1, 21.6, -15.9
C=NCS + CCC#N ⇌ N#CCC=NCS + C: -5.6, -3.8, 2.8
N#CCC=NC(S)Cl + Cl ⇌ N#CCC=NCS + ClCl: 28.4, 27.6, -20.2
N#CCCNCS ⇌ N#CCC=NCS + [H][H]: 23.6, 14.7, -10.8
NC(=O)CC=NCS ⇌ N#CCC=NCS + O: 20.1, 8.8, -6.5
O=C(Cc1ccc(F)cc1)SC(Cl)Cl + Cl ⇌ O=C(Cc1ccc(F)cc1)SCCl + ClCl: 23.1, 22.2, -16.3
O=C(Cc1ccc(F)cc1)SCO + Cl ⇌ O=C(Cc1ccc(F)cc1)SCCl + O: -0.8, -1.7, 1.3
O=C(Cc1ccc(F)c(Cl)c1)SCCl + Cl ⇌ O=C(Cc1ccc(F)cc1)SCCl + ClCl: 26.5, 25.7, -18.8
O=C(Cc1ccc(F)cc1[N+](=O)[O-])SCCl + O ⇌ O=C(Cc1ccc(F)cc1)SCCl + O[N+](=O)[O-]: 25.6, 23.8, -17.4
O=C(Cc1ccc(F)c([N+](=O)[O-])c1)SCCl + O ⇌ O=C(Cc1ccc(F)cc1)SCCl + O[N+](=O)[O-]: 21.3, 19.9, -14.6
O=C(Cc1ccc(F)cc1Cl)SCCl + Cl ⇌ O=C(Cc1ccc(F)cc1)SCCl + ClCl: 28.0, 27.4, -20.1
CC(=O)SCCl + Cc1ccc(F)cc1 ⇌ O=C(Cc1ccc(F)cc1)SCCl + C: -1.8, 2.1, -1.5
O=C(SCCl)C(Cl)c1ccc(F)cc1 + Cl ⇌ O=C(Cc1ccc(F)cc1)SCCl + ClCl: 24.5, 23.9, -17.5